Calculated positions (Å), relaxed molecules. Atoms in the order of the SMILES, hydrogens last

18
C7H7ClN2S
N -1.967 1.705 0.553
C -1.767 1.688 -0.787
S -2.678 2.596 -1.836
N -0.780 0.871 -1.245
C 0.048 0.001 -0.504
C -0.481 -0.885 0.433
C 0.357 -1.748 1.129
C 1.719 -1.741 0.863
Cl 2.760 -2.825 1.720
C 2.256 -0.882 -0.085
C 1.419 -0.004 -0.759
H -1.245 1.382 1.176
H -2.584 2.426 0.879
H -0.607 0.972 -2.231
H -1.547 -0.914 0.603
H -0.047 -2.437 1.856
H 3.318 -0.890 -0.281
H 1.828 0.685 -1.485

SMILES: NC(=S)Nc1ccc(Cl)cc1

22
C6H11NO3S
C -0.800 2.866 -0.820
S -0.007 1.367 -1.387
O 1.459 1.504 -1.141
C -0.616 0.331 -0.059
C -2.086 -0.111 -0.183
O -3.142 0.460 -0.237
N -1.712 -1.421 -0.234
C -0.262 -1.166 -0.239
C 0.554 -1.810 0.856
C 2.003 -1.329 0.834
O 2.125 0.035 1.181
H -0.412 3.113 0.167
H -0.560 3.651 -1.531
H -1.874 2.682 -0.789
H -0.325 0.759 0.899
H -2.251 -2.247 -0.439
H 0.185 -1.365 -1.218
H 0.537 -2.895 0.725
H 0.109 -1.583 1.827
H 2.440 -1.520 -0.151
H 2.577 -1.899 1.562
H 2.057 0.575 0.379

SMILES: C[S@@](=O)[C@H]1C(=O)N[C@@H]1CCO

21
C7H12O2
C 0.678 0.064 -2.563
O 0.445 -1.234 -2.059
C 0.523 -1.272 -0.646
C -0.633 -0.560 0.007
C -1.985 -0.996 -0.472
C -0.500 0.384 0.947
C 0.757 0.924 1.493
C 0.806 1.444 2.863
O 0.745 2.339 1.755
H 1.675 0.418 -2.285
H -0.060 0.781 -2.191
H 0.608 0.003 -3.645
H 0.490 -2.330 -0.383
H 1.486 -0.871 -0.318
H -2.779 -0.480 0.064
H -2.112 -2.071 -0.335
H -2.094 -0.802 -1.538
H -1.394 0.831 1.370
H 1.689 0.579 1.067
H -0.091 1.406 3.468
H 1.746 1.441 3.401

SMILES: COC/C(C)=C\[C@@H]1CO1